Electron affinities of radicals (calculated, isolated molecules, 298.15 K, machine-learned potential, ±0.02 eV)

{"radical": "O=C([CH]c1ccccc1)C[SiH3]", "anion": "O=C([CH-]c1ccccc1)C[SiH3]", "electron_affinity_ev": 2.293}
{"radical": "O=C([CH][SiH3])Cc1ccccc1", "anion": "O=C([CH-][SiH3])Cc1ccccc1", "electron_affinity_ev": 2.536}